Bonds broken and formed, computed (gas phase, 298.15 K, bond dissociation enthalpies in kcal/mol, from a machine-learned potential, ±0.5 kcal/mol):

O=C(C=CCS)CC1CC1 + C -> CCC1CC1 + O=CC=CCS; broken C-C in O=C(C=CCS)CC1CC1 80.4, C-H in C 104.7; formed C-C in CCC1CC1 86.7, C-H in O=CC=CCS 90.5; ΔH 185.1 - 177.2 = 7.9 kcal/mol